Bond dissociation enthalpies of Cc1cccc(Cl)c1C(=O)O, computed (gas phase, 298.15 K, from a machine-learned potential, ±0.02 eV)

bond: radicals formed; bond dissociation enthalpy (eV)
- C-H: Cc1cc[c]c(Cl)c1C(=O)O + hydrogen atom, [H]; 4.981
- C-H: Cc1[c]ccc(Cl)c1C(=O)O + hydrogen atom, [H]; 4.921
- C-H: Cc1c[c]cc(Cl)c1C(=O)O + hydrogen atom, [H]; 4.898
- O-H: Cc1cccc(Cl)c1C([O])=O + hydrogen atom, [H]; 4.713
- C-O: Cc1cccc(Cl)c1[C]=O + hydroxyl radical, [OH]; 4.593
- C-C: methyl radical, [CH3] + O=C(O)c1[c]cccc1Cl; 4.487
- C-C: Cc1[c]c(Cl)ccc1 + O=[C]O; 4.429
- C-Cl: Cc1ccc[c]c1C(=O)O + chlorine atom, [Cl]; 4.024
- C-H: [CH2]c1cccc(Cl)c1C(=O)O + hydrogen atom, [H]; 3.927